Electron affinities of radicals (calculated, gas phase, 298.15 K, machine-learned potential, ±0.02 eV):

radical: anion; electron affinity (eV)
C=C(C)[C]1C(=O)NC1N(C)C: C=C(C)[C-]1C(=O)NC1N(C)C; 1.786
C=C(C)C1C(=O)[N]C1N(C)C: C=C(C)C1C(=O)[N-]C1N(C)C; 3.029